Reaction enthalpies from bond strengths (calculated, gas phase, 298.15 K, bond dissociation enthalpies in kJ/mol, machine-learned potential, ±3 kJ/mol)

C#Cc1ccc2ccc(S(C)(=O)=O)nc2c1 + F → CS(=O)(=O)c1ccc2ccc(F)cc2n1 + C#C
Broken: C-C in C#Cc1ccc2ccc(S(C)(=O)=O)nc2c1 584, F-H in F 570
Formed: C-F in CS(=O)(=O)c1ccc2ccc(F)cc2n1 529, C-H in C#C 557
ΔH = 1154 - 1086 = 68 kJ/mol